## Conformers (calculated, isolated molecules, atoms numbered as in the SMILES, hydrogens last, ±0.4 kJ/mol)

### C=C[C@H]1C[C@](/C=C(/C#N)c2ncc(C(N)=O)nn2)(CN(C)C)N1

conformer,shape,ΔE (kJ/mol)
1,C1-C2-C3-C4 128°; C4-C5-C6-C7 100°; C6-C7-C10-N11 -105°; C12-C13-C14-N15 -178°; C13-C14-N15-H32 1°,0.0
2,C1-C2-C3-C4 128°; C4-C5-C6-C7 93°; C6-C7-C10-N11 91°; C12-C13-C14-N15 177°; C13-C14-N15-H32 -180°,0.3
3,C1-C2-C3-C4 -103°; C4-C5-C6-C7 128°; C6-C7-C10-N11 -131°; C12-C13-C14-N15 -179°; C13-C14-N15-H32 1°,5.3
4,C1-C2-C3-C4 125°; C4-C5-C6-C7 129°; C6-C7-C10-N11 -136°; C12-C13-C14-N15 -178°; C13-C14-N15-H32 179°,5.4
5,C1-C2-C3-C4 -104°; C4-C5-C6-C7 -96°; C6-C7-C10-N11 -142°; C12-C13-C14-N15 -178°; C13-C14-N15-H32 178°,6.1

### CN[C@H]1[C@H](C(=O)O)CCCN1B(O)O

conformer,shape,ΔE (kJ/mol)
1,C1-N2-C3-C4 67°; C3-C4-C5-O6 -54°; C4-C5-O7-H21 177°; C10-N11-B12-O13 -19°; N11-B12-O13-H28 -177°; N2 on C3 equatorial; C5 on C4 equatorial; B12 on N11 axial; hydrogen bond O14-H···N2 1.88 Å,0.0
2,C1-N2-C3-C4 69°; C3-C4-C5-O6 125°; C4-C5-O7-H21 -178°; C10-N11-B12-O13 162°; N11-B12-O13-H28 0°; N2 on C3 equatorial; C5 on C4 equatorial; B12 on N11 axial; hydrogen bond O13-H···N2 1.89 Å,3.1
3,C1-N2-C3-C4 68°; C3-C4-C5-O6 -139°; C4-C5-O7-H21 178°; C10-N11-B12-O13 9°; N11-B12-O13-H28 -175°; N2 on C3 axial; C5 on C4 axial; B12 on N11 equatorial,12.8
4,C1-N2-C3-C4 168°; C3-C4-C5-O6 -65°; C4-C5-O7-H21 -179°; C10-N11-B12-O13 167°; N11-B12-O13-H28 177°; N2 on C3 equatorial; C5 on C4 equatorial; B12 on N11 axial; hydrogen bond N2-H···O13 2.17 Å,13.6
5,C1-N2-C3-C4 73°; C3-C4-C5-O6 -168°; C4-C5-O7-H21 -13°; C10-N11-B12-O13 9°; N11-B12-O13-H28 7°; N2 on C3 axial; C5 on C4 axial; B12 on N11 equatorial; hydrogen bond O7-H···O14 1.97 Å,27.0

### N#Cc1ccc(C/C=C/B(O)O)cc1

conformer,shape,ΔE (kJ/mol)
1,C5-C6-C7-C8 58°; C6-C7-C8-C9 -121°; C8-C9-B10-O11 -2°; C9-B10-O11-H21 -180°; C9-B10-O12-H22 0°,0.0
2,C5-C6-C7-C8 77°; C6-C7-C8-C9 -119°; C8-C9-B10-O11 180°; C9-B10-O11-H21 0°; C9-B10-O12-H22 -180°,0.4
3,C5-C6-C7-C8 68°; C6-C7-C8-C9 -118°; C8-C9-B10-O11 0°; C9-B10-O11-H21 180°; C9-B10-O12-H22 180°,9.5
4,C5-C6-C7-C8 -60°; C6-C7-C8-C9 120°; C8-C9-B10-O11 17°; C9-B10-O11-H21 4°; C9-B10-O12-H22 1°,11.3

### N#Cc1ccc(C/C=C\B(O)O)cc1

conformer,shape,ΔE (kJ/mol)
1,C5-C6-C7-C8 78°; C6-C7-C8-C9 -110°; C8-C9-B10-O11 18°; C9-B10-O11-H21 180°; C9-B10-O12-H22 2°,0.0
2,C5-C6-C7-C8 164°; C6-C7-C8-C9 -86°; C8-C9-B10-O11 -150°; C9-B10-O11-H21 -179°; C9-B10-O12-H22 6°,8.6
3,C5-C6-C7-C8 78°; C6-C7-C8-C9 -112°; C8-C9-B10-O11 17°; C9-B10-O11-H21 -179°; C9-B10-O12-H22 -179°,12.1

### C=C(COC)CO/C=C/Cc1ccccc1

conformer,shape,ΔE (kJ/mol)
1,C1-C2-C3-O4 -125°; C2-C3-O4-C5 -175°; C1-C2-C6-O7 -122°; C2-C6-O7-C8 -177°; C6-O7-C8-C9 0°,0.0
2,C1-C2-C3-O4 126°; C2-C3-O4-C5 -67°; C1-C2-C6-O7 0°; C2-C6-O7-C8 -180°; C6-O7-C8-C9 0°,0.9
3,C1-C2-C3-O4 -122°; C2-C3-O4-C5 -171°; C1-C2-C6-O7 -138°; C2-C6-O7-C8 72°; C6-O7-C8-C9 1°,1.5
4,C1-C2-C3-O4 -123°; C2-C3-O4-C5 -173°; C1-C2-C6-O7 -122°; C2-C6-O7-C8 -177°; C6-O7-C8-C9 0°,1.8
5,C1-C2-C3-O4 -128°; C2-C3-O4-C5 -177°; C1-C2-C6-O7 -10°; C2-C6-O7-C8 -79°; C6-O7-C8-C9 3°,1.9

### CN(C)c1ccccc1C#N

conformer,shape,ΔE (kJ/mol)
1,C1-N2-C4-C5 13°,0.0
2,C1-N2-C4-C5 -115°,14.3